Computed electron affinities of radicals (isolated molecules, 298.15 K, ±0.02 eV)

radical: anion; electron affinity (eV)
[NH]C(=O)NOC(F)(F)F: [NH-]C(=O)NOC(F)(F)F; 3.405
NC(=O)[N]OC(F)(F)F: NC(=O)[N-]OC(F)(F)F; 2.902
COCC(C)(CC1SCCN1B([O])O)c1ncsc1SC: COCC(C)(CC1SCCN1B([O-])O)c1ncsc1SC; 3.209
[O]C(=O)c1c[nH]c(C(F)(F)F)n1: O=C([O-])c1c[nH]c(C(F)(F)F)n1; 3.694
O=C(O)C1=C[N]C(C(F)(F)F)=N1: O=C(O)c1c[n-]c(C(F)(F)F)n1; 4.260
C=CC(C)[CH]C(C)=O: C=CC(C)[CH-]C(C)=O; 1.863
[CH2]C(=O)CC(C)C=C: C=CC(C)CC([CH2-])=O; 1.969
COc1ccc(C2=CC=N[N]2)cc1: COc1ccc(-c2ccn[n-]2)cc1; 2.795
[CH2]C(=O)NCC(=O)Nc1cccc(S)c1: [CH2-]C(=O)NCC(=O)Nc1cccc(S)c1; 2.341
CC(=O)[N]CC(=O)Nc1cccc(S)c1: CC(=O)[N-]CC(=O)Nc1cccc(S)c1; 3.589
CC(=O)N[CH]C(=O)Nc1cccc(S)c1: CC(=O)N[CH-]C(=O)Nc1cccc(S)c1; 1.896
CC(=O)NCC(=O)[N]c1cccc(S)c1: CC(=O)NCC(=O)[N-]c1cccc(S)c1; 3.454
CC(=O)NCC(=O)Nc1cccc([S])c1: CC(=O)NCC(=O)Nc1cccc([S-])c1; 2.595
[CH2]C(=O)OCCc1cccc(Br)c1: [CH2-]C(=O)OCCc1cccc(Br)c1; 2.078
CSCN(C)C(=O)[CH]C(N)=O: CSCN(C)C(=O)[CH-]C(N)=O; 2.635
CSCN(C)C(=O)CC([NH])=O: CSCN(C)C(=O)CC([NH-])=O; 3.442
[CH2]C(=O)NC1CCCCC1C#N: [CH2-]C(=O)NC1CCCCC1C#N; 1.848
CC(=O)[N]C1CCCCC1C#N: CC(=O)[N-]C1CCCCC1C#N; 3.191
CC(=O)NC1CCCC[C]1C#N: CC(=O)NC1CCCC[C-]1C#N; 1.721
[O]B(O)c1ccoc1: [O-]B(O)c1ccoc1; 3.378